Conformers (computed, gas phase, atoms numbered as in the SMILES, hydrogens last, from a machine-learned potential, ±0.004 eV)

C=CCOC/C=C/c1cccs1:

conformer	shape	relative energy (eV)
1	C1-C2-C3-O4 -124°; C2-C3-O4-C5 72°; C3-O4-C5-C6 -178°; O4-C5-C6-C7 2°; C6-C7-C8-C9 -176°	0.000
2	C1-C2-C3-O4 -126°; C2-C3-O4-C5 -175°; C3-O4-C5-C6 -68°; O4-C5-C6-C7 121°; C6-C7-C8-C9 179°	0.005
3	C1-C2-C3-O4 8°; C2-C3-O4-C5 82°; C3-O4-C5-C6 -171°; O4-C5-C6-C7 3°; C6-C7-C8-C9 -179°	0.009
4	C1-C2-C3-O4 -126°; C2-C3-O4-C5 -175°; C3-O4-C5-C6 70°; O4-C5-C6-C7 -123°; C6-C7-C8-C9 -180°	0.009
5	C1-C2-C3-O4 0°; C2-C3-O4-C5 -179°; C3-O4-C5-C6 -176°; O4-C5-C6-C7 -121°; C6-C7-C8-C9 -177°	0.014

C=CCOC/C=C/c1ccncc1:

conformer	shape	relative energy (eV)
1	C1-C2-C3-O4 126°; C2-C3-O4-C5 -70°; C3-O4-C5-C6 179°; O4-C5-C6-C7 0°; C6-C7-C8-C9 -172°	0.000
2	C1-C2-C3-O4 -5°; C2-C3-O4-C5 165°; C3-O4-C5-C6 -82°; O4-C5-C6-C7 -6°; C6-C7-C8-C9 10°	0.013
3	C1-C2-C3-O4 -2°; C2-C3-O4-C5 170°; C3-O4-C5-C6 -83°; O4-C5-C6-C7 -7°; C6-C7-C8-C9 -10°	0.013
4	C1-C2-C3-O4 1°; C2-C3-O4-C5 -178°; C3-O4-C5-C6 -68°; O4-C5-C6-C7 125°; C6-C7-C8-C9 -12°	0.014
5	C1-C2-C3-O4 0°; C2-C3-O4-C5 -178°; C3-O4-C5-C6 -69°; O4-C5-C6-C7 127°; C6-C7-C8-C9 9°	0.014

C=C[C@H](Br)[S@](C)=O:

conformer	shape	relative energy (eV)
1	C1-C2-C3-Br4 -1°; C2-C3-S5-C6 57°	0.000
2	C1-C2-C3-Br4 -147°; C2-C3-S5-C6 50°	0.010
3	C1-C2-C3-Br4 -118°; C2-C3-S5-C6 179°	0.053
4	C1-C2-C3-Br4 -120°; C2-C3-S5-C6 -68°	0.082
5	C1-C2-C3-Br4 104°; C2-C3-S5-C6 -176°	0.118

C=C[C@H](C#CC)[S@](C)=O:

conformer	shape	relative energy (eV)
1	C1-C2-C3-C4 -1°; C2-C3-S7-C8 61°	0.000
2	C1-C2-C3-C4 -159°; C2-C3-S7-C8 56°	0.043
3	C1-C2-C3-C4 7°; C2-C3-S7-C8 -176°	0.104
4	C1-C2-C3-C4 -129°; C2-C3-S7-C8 176°	0.106
5	C1-C2-C3-C4 -128°; C2-C3-S7-C8 -67°	0.135